**Tautomeric equilibria, computed (gas phase, 298.15 K, ±0.4 kcal/mol)**

| tautomer A | tautomer B | ΔH (A to B) (kcal/mol) | ΔG (A to B) (kcal/mol) |
| --- | --- | --- | --- |
| O=CC1CCCNC1 | OC=C1CCCNC1 | 9.1 | 9.1 |